Bond strengths (computed, isolated molecules, 298.15 K, machine-learned potential, ±0.6 kcal/mol)

C#CC1CCC(Cc2ccccc2)C(C#C)C1

bond: radicals formed, bond dissociation enthalpy (kcal/mol)
C-C: C#CC1[CH]CCC(C#C)C1 + benzyl radical ([CH2]c1ccccc1), 79.7
C-H: C#C[C]1CCC(Cc2ccccc2)C(C#C)C1 + hydrogen atom ([H]), 87.8
C-H: C#C[C]1CC(C#C)CCC1Cc1ccccc1 + hydrogen atom ([H]), 88.2
C-H: C#CC1CCC([CH]c2ccccc2)C(C#C)C1 + hydrogen atom ([H]), 89.8
C-H: C#CC1CC[C](Cc2ccccc2)C(C#C)C1 + hydrogen atom ([H]), 98.7
C-H: C#CC1C[CH]C(Cc2ccccc2)C(C#C)C1 + hydrogen atom ([H]), 99.6
C-H: C#CC1[CH]CC(Cc2ccccc2)C(C#C)C1 + hydrogen atom ([H]), 99.9
C-H: C#CC1[CH]C(C#C)C(Cc2ccccc2)CC1 + hydrogen atom ([H]), 101.4
C-C: C#CC1CCC([CH2])C(C#C)C1 + phenyl radical ([c]1ccccc1), 104.3
C-H: C#CC1CCC(Cc2[c]cccc2)C(C#C)C1 + hydrogen atom ([H]), 112.3
C-H: C#CC1CCC(Cc2c[c]ccc2)C(C#C)C1 + hydrogen atom ([H]), 112.4
C-H: C#CC1CCC(Cc2cc[c]cc2)C(C#C)C1 + hydrogen atom ([H]), 112.8
C-C: [C]#C + C#CC1C[CH]CCC1Cc1ccccc1, 124.8
C-C: C#CC1C[CH]C(Cc2ccccc2)CC1 + [C]#C, 125.3
C-H: [C]#CC1CC(C#C)CCC1Cc1ccccc1 + hydrogen atom ([H]), 132.7
C-H: [C]#CC1CCC(Cc2ccccc2)C(C#C)C1 + hydrogen atom ([H]), 133.0

C#CC1CCC(Cl)CC1Cl

C-Cl: C#CC1[CH]CC(Cl)CC1 + chlorine atom ([Cl]), 85.4
C-Cl: C#CC1CC[CH]CC1Cl + chlorine atom ([Cl]), 85.8
C-H: C#C[C]1CCC(Cl)CC1Cl + hydrogen atom ([H]), 87.5
C-H: C#CC1CC[C](Cl)CC1Cl + hydrogen atom ([H]), 97.2
C-H: C#CC1CCC(Cl)C[C]1Cl + hydrogen atom ([H]), 97.7
C-H: C#CC1C[CH]C(Cl)CC1Cl + hydrogen atom ([H]), 99.3
C-H: C#CC1CCC(Cl)[CH]C1Cl + hydrogen atom ([H]), 100.2
C-H: C#CC1[CH]CC(Cl)CC1Cl + hydrogen atom ([H]), 100.8
C-C: [C]#C + ClC1[CH]CCC(Cl)C1, 122.6
C-H: [C]#CC1CCC(Cl)CC1Cl + hydrogen atom ([H]), 134.2

C#CC1CCC(N(C)C)CC1OC(C)=O

C-N: C#CC1CCC([N]C)CC1OC(C)=O + methyl radical ([CH3]), 76.8
C-N: C#CC1CC[CH]CC1OC(C)=O + C[N]C, 77.9
C-H: C#C[C]1CCC(N(C)C)CC1OC(C)=O + hydrogen atom ([H]), 88.2
C-O: C#CC1[CH]CC(N(C)C)CC1 + CC([O])=O, 91.1
C-H: C#CC1CCC(N([CH2])C)CC1OC(C)=O + hydrogen atom ([H]), 91.6
C-H: C#CC1CC[C](N(C)C)CC1OC(C)=O + hydrogen atom ([H]), 92.6
C-C: C#CC1CCC(N(C)C)CC1O[C]=O + methyl radical ([CH3]), 94.2
C-H: C#CC1CCC(N(C)C)CC1OC([CH2])=O + hydrogen atom ([H]), 98.6
C-H: C#CC1C[CH]C(N(C)C)CC1OC(C)=O + hydrogen atom ([H]), 99.3
C-H: C#CC1[CH]CC(N(C)C)CC1OC(C)=O + hydrogen atom ([H]), 100.2
C-O: C#CC1CCC(N(C)C)CC1[O] + acetyl radical (C[C]=O), 100.3
C-H: C#CC1CCC(N(C)C)[CH]C1OC(C)=O + hydrogen atom ([H]), 100.4
C-H: C#CC1CCC(N(C)C)C[C]1OC(C)=O + hydrogen atom ([H]), 100.7
C-C: [C]#C + CC(=O)OC1[CH]CCC(N(C)C)C1, 124.0
C-H: [C]#CC1CCC(N(C)C)CC1OC(C)=O + hydrogen atom ([H]), 132.7